## Computed enthalpies of isomers of C9H12O3 (isolated molecules, 298.15 K, ±0.2 kcal/mol)

{"isomer": "C=C/C=C(\\CCO)C(=O)C(C)=O", "relative_enthalpy_kcal_per_mol": 0.0}
{"isomer": "C=C/C=C(/CCO)C(=O)C(C)=O", "relative_enthalpy_kcal_per_mol": 2.0}